## Enthalpies of isomers (calculated, gas phase, 298.15 K)

### C8H8N2 (±0.009 eV)

| isomer | enthalpy above the lowest of these (eV) |
| --- | --- |
| C#CC/C=C/C=N/CC#N | 0.000 |
| C#CC/C=C/C=N\CC#N | 0.106 |
| C#CC/C=C\C=N\CC#N | 0.120 |
| C#CC/C=C\C=N/CC#N | 0.248 |

### C11H13NO3Si (±0.011 eV)

| isomer | enthalpy above the lowest of these (eV) |
| --- | --- |
| C=CO[C@H]([SiH3])/C=C/c1ccc([N+](=O)[O-])cc1 | 0.000 |
| C=CO[C@H]([SiH3])/C=C\c1ccc([N+](=O)[O-])cc1 | 0.071 |

### C16H19N2O2P (±0.04 eV)

| isomer | enthalpy above the lowest of these (eV) |
| --- | --- |
| COC(=O)C[P@](C)c1cccc(Cc2cccc(N)c2)n1 | 0.000 |
| CCc1cc([N+](=O)[O-])ccc1Nc1ccccc1P(C)C | 2.777 |